A relaxed molecule, calculated positions (Å). Atoms in the order of the SMILES, hydrogens last

**N#CCCO[SiH2]c1ccc([N+](=O)[O-])cc1**

Bonds of each atom but hydrogen, with their lengths:
N1: C2 1.155
C2: N1 1.155, C3 1.462
C3: C2 1.462, C4 1.522, H16 1.087, H17 1.089
C4: C3 1.522, O5 1.411, H18 1.093, H19 1.091
O5: C4 1.411, Si6 1.643
Si6: O5 1.643, C7 1.863, H20 1.480, H21 1.469
C7: Si6 1.863, C8 1.401, C15 1.402
C8: C7 1.401, C9 1.389, H22 1.083
C9: C8 1.389, C10 1.385, H23 1.078
C10: C9 1.385, N11 1.472, C14 1.388
N11: C10 1.472, O12 1.221, O13 1.222
O12: N11 1.221
O13: N11 1.222
C14: C10 1.388, C15 1.388, H24 1.078
C15: C7 1.402, C14 1.388, H25 1.082

Double bond: N11=O12
Triple bond: N1#C2
Aromatic bonds: C7:C8, C7:C15, C8:C9, C9:C10, C10:C14, C14:C15

Angles: N1–C2–C3 178°, C2–C3–C4 111°, C3–C4–O5 109°, C4–O5–Si6 124°, O5–Si6–C7 110°, Si6–C7–C8 121°, Si6–C7–C15 121°, C8–C7–C15 119°, C7–C8–C9 121°, C8–C9–C10 118°, C9–C10–N11 119°, C9–C10–C14 123°, N11–C10–C14 119°, C10–N11–O12 118°, C10–N11–O13 117°, O12–N11–O13 125°, C10–C14–C15 118°, C7–C15–C14 121°

atom x y z
N1 -3.165 0.178 -1.371
C2 -3.232 0.531 -0.273
C3 -3.267 0.968 1.122
C4 -1.859 1.146 1.673
O5 -1.215 2.165 0.939
Si6 0.404 2.201 0.664
C7 0.978 0.584 -0.062
C8 2.071 -0.096 0.490
C9 2.515 -1.300 -0.041
C10 1.842 -1.819 -1.135
N11 2.303 -3.095 -1.706
O12 1.721 -3.516 -2.693
O13 3.243 -3.651 -1.157
C14 0.751 -1.185 -1.712
C15 0.327 0.020 -1.168
H16 -3.802 1.913 1.179
H17 -3.808 0.229 1.711
H18 -1.313 0.202 1.600
H19 -1.923 1.430 2.724
H20 1.161 2.404 1.919
H21 0.603 3.329 -0.255
H22 2.585 0.318 1.349
H23 3.356 -1.834 0.372
H24 0.256 -1.631 -2.559
H25 -0.531 0.511 -1.607